**Calculated proton affinities (gas phase, 298.15 K, ±2 kJ/mol)**

COC(=O)CNC(=O)CC(=O)O

ion formed,atom,proton affinity (kJ/mol)
COC(=O)CNC(=[OH+])CC(=O)O,O,899.4
COC(=[OH+])CNC(=O)CC(=O)O,O,879.3

COC(=O)CNC(=O)CC1CC1

ion formed,atom,proton affinity (kJ/mol)
COC(=O)CNC(=[OH+])CC1CC1,O,919.9

COC(=O)CNC(=O)CCN

ion formed,atom,proton affinity (kJ/mol)
COC(=O)CNC(=O)CC[NH3+],N,965.3
COC(=O)CNC(=[OH+])CCN,O,944.0